Heart of single atoms of B, B20, computed

Start (Å):
B (0.11, 1.41, -0.06); B (0.57, 2.60, -0.01); B (1.74, 3.22, 0.02); B (3.13, 3.20, 0.03); B (4.14, 2.35, 0.04); B (4.57, 1.08, 0.04); B (4.06, -0.25, -0.04); B (3.23, -1.35, -0.06); B (2.20, -2.13, 0.03); B (1.23, -3.01, 0.05); B (0.41, -4.21, 0.07); B (-1.25, -3.15, -0.01); B (-2.15, -2.21, 0.00); B (-3.26, -1.26, -0.00); B (-4.04, -0.33, 0.11); B (-4.61, 1.08, -0.03); B (-4.13, 2.34, -0.01); B (-3.05, 3.17, -0.10); B (-1.75, 3.28, 0.04); B (-0.64, 2.55, -0.04)

Relaxed: B20
Energy released: 821 kcal/mol, ±2%

Relaxed positions (Å):
B 0.14 -1.16 -0.61
B 0.90 0.29 -0.04
B 1.86 1.57 0.25
B 2.66 2.95 0.57
B 3.76 4.00 0.80
B 4.44 2.65 0.73
B 3.55 1.41 0.36
B 2.56 0.14 0.03
B 1.80 -1.26 -0.13
B 0.95 -2.57 -0.17
B -0.58 -2.89 -0.12
B -2.16 -2.78 0.09
B -3.04 -1.54 0.25
B -1.45 -1.29 0.02
B -2.57 0.03 0.17
B -3.28 1.53 0.11
B -3.92 2.90 -0.16
B -2.58 2.76 -0.88
B -1.76 1.43 -0.80
B -0.75 0.21 -0.41